# Computed enthalpies of homolysis (isolated molecules, 298.15 K, some bonds left out, machine-learned potential, ±0.02 eV)

## NCC(=O)OCOc1ccccc1

bond: radicals formed; enthalpy of homolysis (eV)
C-N: [NH2] + [CH2]C(=O)OCOc1ccccc1; 3.583
C-C: [CH2]N + O=[C]OCOc1ccccc1; 3.750
C-O: NC[C]=O + [O]COc1ccccc1; 4.198
C-O: [CH2]OC(=O)CN + [O]c1ccccc1; 3.002
C-O: NCC(=O)OC[O] + [c]1ccccc1; 4.322
N-H: [NH]CC(=O)OCOc1ccccc1 + [H]; 4.376
C-H: N[CH]C(=O)OCOc1ccccc1 + [H]; 3.483
C-H: NCC(=O)O[CH]Oc1ccccc1 + [H]; 4.302
C-H: NCC(=O)OCOc1[c]cccc1 + [H]; 4.936
C-H: NCC(=O)OCOc1c[c]ccc1 + [H]; 4.882
C-H: NCC(=O)OCOc1cc[c]cc1 + [H]; 4.930

## O=[N+]([O-])c1c[nH]nn1

C-H: O=[N+]([O-])c1[c][nH]nn1 + [H]; 5.365
N-H: O=[N+]([O-])C1=C[N]N=N1 + [H]; 5.195
C-N: O=[N+][O-] + [c]1c[nH]nn1; 3.205